Calculated enthalpies of isomers of C7H11ClS (isolated molecules, 298.15 K, machine-learned potential, ±0.8 kJ/mol)

isomer	enthalpy above the lowest of these (kJ/mol)
CS[C@H]1C[C@H]1/C=C/CCl	0
CS[C@H]1C[C@H]1/C=C\CCl	6
CS[C@H]1C[C@@H]1/C=C/CCl	4
CS[C@H]1C[C@@H]1/C=C\CCl	3